Bond strengths (calculated, isolated molecules, 298.15 K, ±0.4 kcal/mol)

**CSCC(C)O**

bond	radicals formed	bond dissociation enthalpy (kcal/mol)
O-H	CSCC(C)[O] + [H]	107.8
C-H	[CH2]C(O)CSC + [H]	102.7
C-O	C[CH]CSC + [OH]	96.2
C-H	CS[CH]C(C)O + [H]	94.6
C-H	[CH2]SCC(C)O + [H]	94.0
C-H	CSC[C](C)O + [H]	92.7
C-C	CSC[CH]O + [CH3]	85.9
C-C	[CH2]SC + C[CH]O	80.8
C-S	C[S] + [CH2]C(C)O	75.5
C-S	[CH3] + CC(O)C[S]	73.8

**CSCC(C)S**

bond	radicals formed	bond dissociation enthalpy (kcal/mol)
C-H	[CH2]C(S)CSC + [H]	101.4
C-H	[CH2]SCC(C)S + [H]	93.6
C-H	CS[CH]C(C)S + [H]	92.4
C-H	CSC[C](C)S + [H]	91.2
S-H	CSCC(C)[S] + [H]	87.9
C-C	CSC[CH]S + [CH3]	82.1
C-C	[CH2]SC + C[CH]S	76.4
C-S	[CH3] + CC(S)C[S]	73.6
C-S	C[CH]CSC + [SH]	73.2
C-S	C[S] + [CH2]C(C)S	72.6

**CSCC(C)S(C)(=O)=O**

bond	radicals formed	bond dissociation enthalpy (kcal/mol)
C-H	[CH2]S(=O)(=O)C(C)CSC + [H]	104.4
C-H	[CH2]C(CSC)S(C)(=O)=O + [H]	101.6
C-H	CSC[C](C)S(C)(=O)=O + [H]	94.9
C-H	[CH2]SCC(C)S(C)(=O)=O + [H]	93.5
C-H	CS[CH]C(C)S(C)(=O)=O + [H]	90.5
C-C	CSC[CH]S(C)(=O)=O + [CH3]	89.1
C-C	[CH2]SC + C[CH]S(C)(=O)=O	82.0
C-S	[CH3] + CC(C[S])S(C)(=O)=O	73.7
C-S	C[S] + [CH2]C(C)S(C)(=O)=O	71.9
C-S	CSCC(C)[S](=O)=O + [CH3]	70.7
C-S	C[CH]CSC + C[S](=O)=O	69.8